Enthalpies of isomers of C9H14S (calculated, isolated molecules, 298.15 K, from a machine-learned potential, ±0.5 kcal/mol):

isomer: ΔH relative to the lowest isomer listed (kcal/mol)
- CCC(C)(C)c1cccs1: 0.0
- C=C[C@@H]1C=CCC[C@H]1SC: 25.6